Computed conformers (isolated molecules, atoms numbered as in the SMILES, hydrogens last, ±0.1 kcal/mol):

C=CC/C=N\OC(=O)Cc1ccc(Cl)cc1

| conformer | shape | energy above the lowest (kcal/mol) |
| --- | --- | --- |
| 1 | C1-C2-C3-C4 -10°; C2-C3-C4-N5 81°; C4-N5-O6-C7 -136°; N5-O6-C7-O8 4°; O6-C7-C9-C10 -77° | 0.00 |
| 2 | C1-C2-C3-C4 115°; C2-C3-C4-N5 82°; C4-N5-O6-C7 -173°; N5-O6-C7-O8 -176°; O6-C7-C9-C10 76° | 0.52 |
| 3 | C1-C2-C3-C4 -115°; C2-C3-C4-N5 -81°; C4-N5-O6-C7 -173°; N5-O6-C7-O8 -178°; O6-C7-C9-C10 77° | 0.57 |
| 4 | C1-C2-C3-C4 -115°; C2-C3-C4-N5 -88°; C4-N5-O6-C7 169°; N5-O6-C7-O8 173°; O6-C7-C9-C10 -74° | 0.62 |
| 5 | C1-C2-C3-C4 -14°; C2-C3-C4-N5 84°; C4-N5-O6-C7 -170°; N5-O6-C7-O8 -2°; O6-C7-C9-C10 -79° | 0.69 |

C=CC/C=N/OC(=O)Cc1cccs1

| conformer | shape | energy above the lowest (kcal/mol) |
| --- | --- | --- |
| 1 | C1-C2-C3-C4 -117°; C2-C3-C4-N5 -107°; C4-N5-O6-C7 -157°; N5-O6-C7-O8 -176°; O6-C7-C9-C10 65° | 0.00 |
| 2 | C1-C2-C3-C4 -116°; C2-C3-C4-N5 -117°; C4-N5-O6-C7 -173°; N5-O6-C7-O8 -2°; O6-C7-C9-C10 -79° | 0.54 |
| 3 | C1-C2-C3-C4 -117°; C2-C3-C4-N5 -116°; C4-N5-O6-C7 173°; N5-O6-C7-O8 178°; O6-C7-C9-C10 -77° | 0.55 |
| 4 | C1-C2-C3-C4 -116°; C2-C3-C4-N5 -115°; C4-N5-O6-C7 -169°; N5-O6-C7-O8 0°; O6-C7-C9-C10 -78° | 0.69 |
| 5 | C1-C2-C3-C4 15°; C2-C3-C4-N5 -117°; C4-N5-O6-C7 -178°; N5-O6-C7-O8 -7°; O6-C7-C9-C10 -79° | 0.76 |

C=CCCC(=O)ON=C

| conformer | shape | energy above the lowest (kcal/mol) |
| --- | --- | --- |
| 1 | C1-C2-C3-C4 -114°; C2-C3-C4-C5 -70°; C3-C4-C5-O6 -4°; C4-C5-O7-N8 1°; C5-O7-N8-C9 179° | 0.00 |
| 2 | C1-C2-C3-C4 -118°; C2-C3-C4-C5 -179°; C3-C4-C5-O6 0°; C4-C5-O7-N8 -1°; C5-O7-N8-C9 179° | 0.12 |
| 3 | C1-C2-C3-C4 0°; C2-C3-C4-C5 -180°; C3-C4-C5-O6 0°; C4-C5-O7-N8 0°; C5-O7-N8-C9 -180° | 0.14 |
| 4 | C1-C2-C3-C4 -117°; C2-C3-C4-C5 -178°; C3-C4-C5-O6 4°; C4-C5-O7-N8 -180°; C5-O7-N8-C9 -180° | 0.23 |
| 5 | C1-C2-C3-C4 0°; C2-C3-C4-C5 -180°; C3-C4-C5-O6 0°; C4-C5-O7-N8 180°; C5-O7-N8-C9 180° | 0.30 |

C=CCCC(=O)O/N=C\C#N

| conformer | shape | energy above the lowest (kcal/mol) |
| --- | --- | --- |
| 1 | C1-C2-C3-C4 -115°; C2-C3-C4-C5 -67°; C3-C4-C5-O6 -15°; C4-C5-O7-N8 177°; C5-O7-N8-C9 179° | 0.00 |
| 2 | C1-C2-C3-C4 -118°; C2-C3-C4-C5 58°; C3-C4-C5-O6 -134°; C4-C5-O7-N8 176°; C5-O7-N8-C9 167° | 0.07 |
| 3 | C1-C2-C3-C4 117°; C2-C3-C4-C5 179°; C3-C4-C5-O6 -2°; C4-C5-O7-N8 -179°; C5-O7-N8-C9 -180° | 0.18 |
| 4 | C1-C2-C3-C4 0°; C2-C3-C4-C5 -180°; C3-C4-C5-O6 1°; C4-C5-O7-N8 -180°; C5-O7-N8-C9 180° | 0.21 |
| 5 | C1-C2-C3-C4 -5°; C2-C3-C4-C5 -63°; C3-C4-C5-O6 134°; C4-C5-O7-N8 179°; C5-O7-N8-C9 179° | 0.47 |

C=CCCC(=O)O/N=C\C(=O)O

| conformer | shape | energy above the lowest (kcal/mol) |
| --- | --- | --- |
| 1 | C1-C2-C3-C4 111°; C2-C3-C4-C5 -68°; C3-C4-C5-O6 -82°; C4-C5-O7-N8 176°; C5-O7-N8-C9 163° | 0.00 |
| 2 | C1-C2-C3-C4 -115°; C2-C3-C4-C5 -67°; C3-C4-C5-O6 -10°; C4-C5-O7-N8 -180°; C5-O7-N8-C9 -178° | 0.65 |
| 3 | C1-C2-C3-C4 -109°; C2-C3-C4-C5 70°; C3-C4-C5-O6 33°; C4-C5-O7-N8 -175°; C5-O7-N8-C9 -176° | 0.82 |
| 4 | C1-C2-C3-C4 117°; C2-C3-C4-C5 179°; C3-C4-C5-O6 2°; C4-C5-O7-N8 -176°; C5-O7-N8-C9 -177° | 0.86 |
| 5 | C1-C2-C3-C4 1°; C2-C3-C4-C5 180°; C3-C4-C5-O6 -2°; C4-C5-O7-N8 179°; C5-O7-N8-C9 177° | 0.86 |

C=CCCC(=O)O/N=C/C(C)C

| conformer | shape | energy above the lowest (kcal/mol) |
| --- | --- | --- |
| 1 | C1-C2-C3-C4 -117°; C2-C3-C4-C5 -70°; C3-C4-C5-O6 -4°; C4-C5-O7-N8 1°; C5-O7-N8-C9 -180° | 0.00 |
| 2 | C1-C2-C3-C4 -116°; C2-C3-C4-C5 -67°; C3-C4-C5-O6 -12°; C4-C5-O7-N8 -180°; C5-O7-N8-C9 -174° | 0.08 |
| 3 | C1-C2-C3-C4 -117°; C2-C3-C4-C5 -178°; C3-C4-C5-O6 0°; C4-C5-O7-N8 -1°; C5-O7-N8-C9 180° | 0.23 |
| 4 | C1-C2-C3-C4 -117°; C2-C3-C4-C5 -179°; C3-C4-C5-O6 4°; C4-C5-O7-N8 -180°; C5-O7-N8-C9 -180° | 0.23 |
| 5 | C1-C2-C3-C4 119°; C2-C3-C4-C5 177°; C3-C4-C5-O6 -1°; C4-C5-O7-N8 0°; C5-O7-N8-C9 180° | 0.23 |